Acidities of CCCC(N)COC, computed (isolated molecules, 298.15 K, from a machine-learned potential, ±0.02 eV):

| ion formed | atom | deprotonation enthalpy (eV) |
| --- | --- | --- |
| CCCC([NH-])COC | N | 16.986 |